Calculated conformers (gas phase, atoms numbered as in the SMILES, hydrogens last, machine-learned potential, ±0.4 kJ/mol)

C1CC[C@@H]2N[C@@H]3SCNC[C@@H]3[C@H]2C1:

conformer	shape	relative energy (kJ/mol)
1	differs in other angles	0.0
2	differs in other angles	2.4
3	differs in other angles	11.1
4	differs in other angles	26.9

C1CC[C@@H]2N[C@H]3SCNC[C@@H]3[C@@H]2C1:

conformer	shape	relative energy (kJ/mol)
1	differs in other angles	0.0
2	differs in other angles	6.3
3	differs in other angles	18.2
4	differs in other angles	24.1
5	differs in other angles	30.4

C1CC[C@@H]2N[C@H]3SCNC[C@@H]3[C@H]2C1:

conformer	shape	relative energy (kJ/mol)
1	differs in other angles	0.0
2	differs in other angles	3.6
3	differs in other angles	9.2
4	differs in other angles	20.2
5	differs in other angles	22.9

C1CC[C@@H]2NC[C@@H]3OC[C@@H]3[C@H]2C1:

conformer	shape	relative energy (kJ/mol)
1	differs in other angles	0.0
2	differs in other angles	5.1
3	differs in other angles	15.3
4	differs in other angles	28.0

C1CC[C@@H]2NCC[C@@H]3NCC[C@@H]3[C@H]2C1:

conformer	shape	relative energy (kJ/mol)
1	N5 on C4 equatorial; C12 on C13 equatorial	0.0
2	N5 on C4 equatorial; C12 on C13 equatorial	5.1
3	N5 on C4 equatorial; C12 on C13 equatorial	7.4
4	N5 on C4 equatorial; C12 on C13 equatorial	9.2
5	differs in other angles	13.9

C1CC[C@@H]2NCC[C@H]3NCC[C@@H]3[C@@H]2C1:

conformer	shape	relative energy (kJ/mol)
1	N5 on C4 axial; C12 on C13 equatorial	0.0
2	differs in other angles	12.5
3	differs in other angles	22.5